**Bonds broken and formed, calculated (gas phase, 298.15 K, bond dissociation enthalpies in kJ/mol, machine-learned potential, ±2 kJ/mol)**

COC1C=C1 + [H][H] -> OC1C=C1 + C
Broken: O-C in COC1C=C1 305.8, H-H in [H][H] 435.4
Formed: O-H in OC1C=C1 398.4, C-H in C 438.0
ΔH = 741.2 - 836.4 = -95.2 kJ/mol

O=c1cc(-c2ccccc2)oc2ccccc12 + Cl -> O=c1cc(-c2ccccc2)oc2ccc(Cl)cc12 + [H][H]
Broken: C-H in O=c1cc(-c2ccccc2)oc2ccccc12 475.0, Cl-H in Cl 431.1
Formed: C-Cl in O=c1cc(-c2ccccc2)oc2ccc(Cl)cc12 404.6, H-H in [H][H] 435.4
ΔH = 906.1 - 840.0 = 66.1 kJ/mol